Calculated molecules in contact (gas phase, best geometry found, against the relaxed molecules far apart, from a machine-learned potential, ±0.004 eV)

pair: energy gained on contact (eV); closest contact
- S/C=C/CCl with acetylene, C#C: 0.134; H···H 2.68 Å
- C[C@@H](S)N=O with thiophene, c1ccsc1: 0.203; H···C 2.67 Å
- C[P@@H]CCl with toluene, Cc1ccccc1: 0.233; H···H 2.52 Å